Calculated bond lengths and angles of CC[C@]1(/C=N\c2cocn2)CCC[C@@]1(OC)B(O)O (isolated molecules, atoms numbered as in the SMILES, hydrogens last)

| bond | length (Å) |
| --- | --- |
| C1-C2 | 1.524 |
| C2-C3 | 1.548 |
| C3-C4 | 1.515 |
| C4=N5 | 1.275 |
| N5-C6 | 1.391 |
| C6:C7 | 1.356 |
| C7:O8 | 1.369 |
| O8:C9 | 1.346 |
| C9:N10 | 1.289 |
| C3-C11 | 1.543 |
| C11-C12 | 1.543 |
| C12-C13 | 1.532 |
| C13-C14 | 1.537 |
| C14-O15 | 1.441 |
| O15-C16 | 1.415 |
| C14-B17 | 1.601 |
| B17-O18 | 1.361 |
| B17-O19 | 1.360 |
| C14-C3 | 1.570 |
| N10:C6 | 1.394 |
| C1-H20 | 1.091 |
| C1-H21 | 1.088 |
| C1-H22 | 1.090 |
| C2-H23 | 1.091 |
| C2-H24 | 1.090 |
| C4-H25 | 1.091 |
| C7-H26 | 1.072 |
| C9-H27 | 1.075 |
| C11-H28 | 1.087 |
| C11-H29 | 1.089 |
| C12-H30 | 1.089 |
| C12-H31 | 1.087 |
| C13-H32 | 1.090 |
| C13-H33 | 1.088 |
| C16-H34 | 1.095 |
| C16-H35 | 1.087 |
| C16-H36 | 1.091 |
| O18-H37 | 0.962 |
| O19-H38 | 0.960 |

| angle | value (degrees) |
| --- | --- |
| C1-C2-C3 | 117.4 |
| C2-C3-C4 | 104.5 |
| C2-C3-C11 | 112.7 |
| C2-C3-C14 | 113.3 |
| C4-C3-C11 | 115.2 |
| C4-C3-C14 | 108.1 |
| C11-C3-C14 | 103.2 |
| C3-C4-N5 | 133.0 |
| C4-N5-C6 | 123.7 |
| N5-C6-C7 | 126.1 |
| N5-C6-N10 | 124.9 |
| C7-C6-N10 | 108.6 |
| C6-C7-O8 | 108.0 |
| C7-O8-C9 | 104.1 |